# Conformers of N#Cc1ccc(CC(=S)B(O)O)cc1, computed (isolated molecules, atoms numbered as in the SMILES, hydrogens last, ±0.1 kcal/mol)

| conformer | shape | relative energy (kcal/mol) |
| --- | --- | --- |
| 1 | C5-C6-C7-C8 -80°; C6-C7-C8-S9 99°; C7-C8-B10-O11 -8°; C8-B10-O11-H19 -179°; C8-B10-O12-H20 0° | 0.00 |
| 2 | C5-C6-C7-C8 104°; C6-C7-C8-S9 102°; C7-C8-B10-O11 -8°; C8-B10-O11-H19 -179°; C8-B10-O12-H20 1° | 0.03 |
| 3 | C5-C6-C7-C8 56°; C6-C7-C8-S9 -119°; C7-C8-B10-O11 168°; C8-B10-O11-H19 3°; C8-B10-O12-H20 -7° | 3.73 |